**Bond strengths (computed, gas phase, 298.15 K, some bonds left out, ±2 kJ/mol)**

CC#CC1C(=O)NC1C(C)(C)C

| bond | radicals formed | bond dissociation enthalpy (kJ/mol) |
| --- | --- | --- |
| C-C | [CH3] + [C]#CC1C(=O)NC1C(C)(C)C | 527.0 |
| C-C | [C]#CC + CC(C)(C)C1[CH]C(=O)N1 | 517.3 |
| N-H | CC#CC1C(=O)[N]C1C(C)(C)C + [H] | 451.3 |
| C-H | [CH2]C(C)(C)C1NC(=O)C1C#CC + [H] | 425.4 |
| C-H | CC#CC1[C](C(C)(C)C)NC1=O + [H] | 408.2 |
| C-H | [CH2]C#CC1C(=O)NC1C(C)(C)C + [H] | 380.1 |
| C-C | CC#CC1[CH]NC1=O + C[C](C)C | 369.0 |
| C-H | CC#C[C]1C(=O)NC1C(C)(C)C + [H] | 362.9 |
| C-C | CC#CC1C(=O)NC1[C](C)C + [CH3] | 361.6 |

COC1CCSC1

| bond | radicals formed | bond dissociation enthalpy (kJ/mol) |
| --- | --- | --- |
| C-H | COC1[CH]CSC1 + [H] | 419.3 |
| C-H | CO[C]1CCSC1 + [H] | 400.9 |
| C-H | [CH2]OC1CCSC1 + [H] | 400.2 |
| C-H | COC1C[CH]SC1 + [H] | 384.6 |
| C-H | COC1[CH]SCC1 + [H] | 376.3 |
| C-O | C[O] + [CH]1CCSC1 | 357.3 |
| C-O | [CH3] + [O]C1CCSC1 | 353.6 |

C[Si](C)(C)NC(=O)C(=CNO)c1onnc1C(=O)COC(F)(F)F

| bond | radicals formed | bond dissociation enthalpy (kJ/mol) |
| --- | --- | --- |
| C-F | C[Si](C)(C)NC(=O)C(=CNO)c1onnc1C(=O)CO[C](F)F + [F] | 533.6 |
| N-Si | C[Si](C)C + [NH]C(=O)C(=CNO)c1onnc1C(=O)COC(F)(F)F | 505.5 |
| N-H | C[Si](C)(C)[N]C(=O)C(=CNO)c1onnc1C(=O)COC(F)(F)F + [H] | 464.0 |
| C-C | C[Si](C)(C)NC(=O)C(=CNO)c1[c]nno1 + O=[C]COC(F)(F)F | 458.3 |
| C-N | C[Si](C)(C)[NH] + O=[C]C(=CNO)c1onnc1C(=O)COC(F)(F)F | 457.9 |
| C-H | C[Si](C)(C)NC(=O)C(=[C]NO)c1onnc1C(=O)COC(F)(F)F + [H] | 454.7 |
| C-C | C[Si](C)(C)N[C]=O + O=C(COC(F)(F)F)c1nnoc1[C]=CNO | 440.4 |
| C-O | C[Si](C)(C)NC(=O)C(=CNO)c1onnc1C(=O)C[O] + F[C](F)F | 436.9 |
| C-H | [CH2][Si](C)(C)NC(=O)C(=CNO)c1onnc1C(=O)COC(F)(F)F + [H] | 425.3 |
| C-N | [CH]=C(C(=O)N[Si](C)(C)C)c1onnc1C(=O)COC(F)(F)F + [NH]O | 401.5 |
| C-Si | [CH3] + C[Si](C)NC(=O)C(=CNO)c1onnc1C(=O)COC(F)(F)F | 395.0 |
| C-H | C[Si](C)(C)NC(=O)C(=CNO)c1onnc1C(=O)[CH]OC(F)(F)F + [H] | 376.0 |
| C-O | [CH2]C(=O)c1nnoc1C(=CNO)C(=O)N[Si](C)(C)C + [O]C(F)(F)F | 371.0 |
| C-C | C[Si](C)(C)NC(=O)C(=CNO)c1onnc1[C]=O + [CH2]OC(F)(F)F | 346.9 |
| N-H | C[Si](C)(C)NC(=O)C(=C[N]O)c1onnc1C(=O)COC(F)(F)F + [H] | 342.7 |
| O-H | C[Si](C)(C)NC(=O)C(=CN[O])c1onnc1C(=O)COC(F)(F)F + [H] | 325.3 |
| N-O | C[Si](C)(C)NC(=O)C(=C[NH])c1onnc1C(=O)COC(F)(F)F + [OH] | 246.0 |

C1=C(C2CCC2)CCC1

| bond | radicals formed | bond dissociation enthalpy (kJ/mol) |
| --- | --- | --- |
| C-H | [C]1=C(C2CCC2)CCC1 + [H] | 476.7 |
| C-C | [C]1=CCCC1 + [CH]1CCC1 | 444.9 |
| C-H | [CH]1CCC1C1=CCCC1 + [H] | 420.9 |
| C-H | [CH]1CC(C2=CCCC2)C1 + [H] | 419.6 |
| C-H | [CH]1CC=C(C2CCC2)C1 + [H] | 404.8 |
| C-H | [CH]1CCC=C1C1CCC1 + [H] | 358.9 |
| C-H | C1=C([C]2CCC2)CCC1 + [H] | 354.9 |
| C-H | [CH]1C=C(C2CCC2)CC1 + [H] | 353.1 |

BrC1CCCCO1

| bond | radicals formed | bond dissociation enthalpy (kJ/mol) |
| --- | --- | --- |
| C-H | BrC1CC[CH]CO1 + [H] | 419.0 |
| C-H | BrC1C[CH]CCO1 + [H] | 417.8 |
| C-H | Br[C]1CCCCO1 + [H] | 410.3 |
| C-H | BrC1CCC[CH]O1 + [H] | 409.3 |
| C-Br | [Br] + [CH]1CCCCO1 | 297.9 |

CN(C)C1CCOCS1

| bond | radicals formed | bond dissociation enthalpy (kJ/mol) |
| --- | --- | --- |
| C-H | CN(C)C1[CH]COCS1 + [H] | 417.0 |
| C-H | CN(C)C1CCO[CH]S1 + [H] | 395.7 |
| C-H | [CH2]N(C)C1CCOCS1 + [H] | 389.6 |
| C-H | CN(C)[C]1CCOCS1 + [H] | 379.3 |
| C-N | [CH3] + C[N]C1CCOCS1 | 322.5 |
| C-N | C[N]C + [CH]1CCOCS1 | 310.2 |